## Binding of pairs of molecules, computed (isolated molecules, best geometry found, against the relaxed molecules far apart, machine-learned potential, ±0.1 kcal/mol)

| pair | energy gained on contact (kcal/mol) |
| --- | --- |
| C=CCC(=N)O with Oc1ccccc1 | 12.7 |
| O=C[O-] with NC=O | 25.3 |
| C/C(O)=C/O with c1ccsc1 | 3.9 |
| CC#CCF with CC(N)=O | 7.2 |